Geometry (calculated, gas phase, Å, at the energy minimum)

[N-]=[N+]=NC(=O)CC(=O)CC(N)=O, C5H6N4O3:

18
[N-]=[N+]=NC(=O)CC(=O)CC(N)=O C5H6N4O3
N -1.7993 3.6984 -1.8637
N -0.9804 2.9338 -1.8009
N -0.0669 2.0795 -1.8427
C 0.2746 1.6138 -0.5492
O -0.2144 2.0379 0.4696
C 1.3664 0.5840 -0.6176
C 1.4655 -0.3125 0.6002
O 2.5470 -0.6353 1.0334
C 0.1976 -0.8203 1.2613
C -0.8106 -1.3898 0.2845
N -1.3860 -2.5545 0.6649
O -1.0958 -0.8314 -0.7599
H 2.3244 1.0914 -0.7341
H 1.2017 -0.0343 -1.4991
H -0.2806 0.0395 1.7349
H 0.4905 -1.5356 2.0256
H -2.0909 -2.9527 0.0718
H -1.1427 -3.0118 1.5211

Rotational constants (GHz): 1.491, 0.623, 0.494

[N-]=[N+]=NC(=O)CC(=O)CC=O, C5H5N3O3:

16
[N-]=[N+]=NC(=O)CC(=O)CC=O C5H5N3O3
N 3.6051 -2.0462 -1.0912
N 3.0050 -1.3389 -0.4612
N 2.4303 -0.4964 0.2673
C 1.0281 -0.6944 0.2944
O 0.4624 -1.5734 -0.3104
C 0.3686 0.3033 1.2019
C -1.1361 0.4200 1.0671
O -1.8066 0.6485 2.0474
C -1.8016 0.2728 -0.2849
C -1.1252 0.9406 -1.4492
O -0.0563 1.5006 -1.4035
H 0.8066 1.2823 1.0081
H 0.5931 0.0413 2.2362
H -2.8241 0.6431 -0.2018
H -1.8608 -0.7926 -0.5240
H -1.6883 0.8892 -2.3962

Rotational constants (GHz): 2.084, 0.702, 0.609

[N-]=[N+]=NCC(=O)CC1CC1, C6H9N3O:

19
[N-]=[N+]=NCC(=O)CC1CC1 C6H9N3O
N 2.0925 -1.1306 -3.8048
N 2.2210 -0.2840 -3.0643
N 2.5111 0.6716 -2.3332
C 1.4386 1.1066 -1.4526
C 0.9790 0.0477 -0.4601
O 1.2983 -1.1091 -0.5864
C 0.1031 0.5508 0.6656
C -0.6132 -0.5477 1.3935
C -1.9361 -1.0229 0.8723
C -1.8696 -0.2252 2.1476
H 1.8123 1.9743 -0.9130
H 0.5577 1.4352 -2.0165
H 0.7522 1.1164 1.3429
H -0.6096 1.2757 0.2610
H 0.0296 -1.3061 1.8149
H -2.1577 -2.0761 0.9420
H -2.3343 -0.5322 -0.0041
H -2.2224 0.7953 2.1173
H -2.0523 -0.7397 3.0779

Rotational constants (GHz): 3.689, 0.609, 0.562

[N-]=[N+]=NCC(=O)CCc1ccccc1, C10H11N3O:

25
[N-]=[N+]=NCC(=O)CCc1ccccc1 C10H11N3O
N 1.7227 3.1167 0.7344
N 1.4870 2.7562 -0.3131
N 1.3325 2.4705 -1.5058
C 0.4927 1.3037 -1.7349
C -0.9117 1.4226 -1.1711
O -1.2755 2.4013 -0.5631
C -1.7990 0.2083 -1.3390
C -1.9969 -0.4704 0.0281
C -0.6774 -0.8681 0.6338
C -0.0163 -0.0155 1.5183
C 1.2513 -0.3326 1.9968
C 1.8705 -1.5131 1.6021
C 1.2147 -2.3768 0.7300
C -0.0487 -2.0530 0.2486
H 0.9362 0.3902 -1.3207
H 0.4295 1.1684 -2.8137
H -2.7593 0.5394 -1.7336
H -1.3522 -0.4952 -2.0434
H -2.5141 0.2269 0.6863
H -2.6340 -1.3453 -0.1017
H -0.4913 0.9089 1.8215
H 1.7534 0.3457 2.6723
H 2.8539 -1.7617 1.9746
H 1.6865 -3.3006 0.4259
H -0.5544 -2.7264 -0.4326

Rotational constants (GHz): 0.954, 0.623, 0.464

C=C(C)CC(=O)F, C5H7FO:

14
C=C(C)CC(=O)F C5H7FO
C -1.1849 0.7109 -1.2143
C -0.4861 0.3177 -0.1496
C -1.1287 -0.1522 1.1193
C 1.0151 0.3576 -0.1674
C 1.6537 -0.9981 -0.0901
O 1.1539 -2.0676 -0.0499
F 3.0017 -0.8742 -0.0747
H -0.6951 1.0515 -2.1161
H -2.2656 0.6997 -1.2072
H -0.8222 0.4756 1.9583
H -0.8283 -1.1744 1.3474
H -2.2126 -0.1176 1.0430
H 1.4071 0.9357 0.6734
H 1.3921 0.8353 -1.0722

Rotational constants (GHz): 5.008, 1.628, 1.468

CCCC(=O)F, C4H7FO:

13
CCCC(=O)F C4H7FO
C 1.1883 0.0067 1.0247
C 0.1294 -0.8502 0.3454
C -0.4182 -0.2116 -0.9215
C -1.2487 1.0037 -0.6517
O -1.6453 1.4248 0.3794
F -1.5610 1.6353 -1.8075
H 2.0370 0.1757 0.3615
H 1.5595 -0.4786 1.9252
H 0.7807 0.9743 1.3114
H 0.5519 -1.8199 0.0818
H -0.6944 -1.0369 1.0340
H 0.3803 0.0767 -1.6067
H -1.0594 -0.8999 -1.4760

Rotational constants (GHz): 6.934, 2.217, 1.948